Computed molecules in contact (isolated molecules, best geometry found, against the relaxed molecules far apart, ±0.4 kJ/mol)

pair: binding energy (kJ/mol) | closest contact
- water (O) with toluene (Cc1ccccc1): 15.3 | H···C 2.63 Å
- C#CCC(=O)Br with thiophene (c1ccsc1): 24.2 | H···C 2.78 Å
- acetonitrile (CC#N) with chloroform (ClC(Cl)Cl): 20.2 | N···H 2.27 Å